Bond lengths and angles of CON[C@H](C(=O)O)c1ccc(OC)cc1 (calculated, gas phase, atoms numbered as in the SMILES, hydrogens last)

| bond | length (Å) |
| --- | --- |
| C1-O2 | 1.416 |
| O2-N3 | 1.436 |
| N3-C4 | 1.457 |
| C4-C5 | 1.519 |
| C5=O6 | 1.203 |
| C5-O7 | 1.343 |
| C4-C8 | 1.511 |
| C8:C9 | 1.397 |
| C9:C10 | 1.382 |
| C10:C11 | 1.397 |
| C11-O12 | 1.358 |
| O12-C13 | 1.415 |
| C11:C14 | 1.391 |
| C14:C15 | 1.395 |
| C15:C8 | 1.389 |

| angle | value (degrees) |
| --- | --- |
| C1-O2-N3 | 107.7 |
| O2-N3-C4 | 106.5 |
| N3-C4-C5 | 111.3 |
| N3-C4-C8 | 109.1 |
| C5-C4-C8 | 110.4 |
| C4-C5-O6 | 124.4 |
| C4-C5-O7 | 112.2 |
| O6-C5-O7 | 123.4 |
| C4-C8-C9 | 119.7 |
| C4-C8-C15 | 121.6 |
| C9-C8-C15 | 118.6 |
| C8-C9-C10 | 121.0 |
| C9-C10-C11 | 120.0 |
| C10-C11-O12 | 115.7 |